Electron affinities of radicals, calculated (gas phase, 298.15 K, ±2 kJ/mol)

radical,anion,electron affinity (kJ/mol)
[C]#Cc1nc(C=O)cs1,[C-]#Cc1nc(C=O)cs1,376.1
[NH]CC1NC1Cc1ccccc1,[NH-]CC1NC1Cc1ccccc1,122.6
NCC1[N]C1Cc1ccccc1,NCC1[N-]C1Cc1ccccc1,135.6
[CH2]S(=O)(=O)c1cccc(C=CCO)c1,[CH2-]S(=O)(=O)c1cccc(C=CCO)c1,241.4
CS(=O)(=O)c1cccc(C=CC[O])c1,CS(=O)(=O)c1cccc(C=CC[O-])c1,235.2
CC(C)(C)c1ccc2ccc([S])nc2c1,CC(C)(C)c1ccc2ccc([S-])nc2c1,268.6
[O]C(C=CCCl)C1CCC1,[O-]C(C=CCCl)C1CCC1,241.2
COC(=O)[C]1CCN(C#N)CC1,COC(=O)[C-]1CCN(C#N)CC1,193.3
[CH2]C(=O)c1ccncc1SC1(CCO)CCCNC1,[CH2-]C(=O)c1ccncc1SC1(CCO)CCCNC1,256.4
CC(=O)c1ccncc1SC1(CC[O])CCCNC1,CC(=O)c1ccncc1SC1(CC[O-])CCCNC1,237.3